Conformers of O/C(=C/c1ccco1)C1CC1, computed (isolated molecules, atoms numbered as in the SMILES, hydrogens last, ±0.4 kJ/mol)

conformer: shape | energy above the lowest (kJ/mol)
- 1: H12-O1-C2-C3 -170°; C2-C3-C4-C5 19°; O1-C2-C9-C10 -129° | 0.00
- 2: H12-O1-C2-C3 -170°; C2-C3-C4-C5 -165°; O1-C2-C9-C10 -128° | 1.19
- 3: H12-O1-C2-C3 1°; C2-C3-C4-C5 -168°; O1-C2-C9-C10 -108° | 5.18
- 4: H12-O1-C2-C3 2°; C2-C3-C4-C5 -119°; O1-C2-C9-C10 120° | 12.20